Computed conformers (gas phase, atoms numbered as in the SMILES, hydrogens last, from a machine-learned potential, ±0.1 kcal/mol)

CCN1C[C@H]2C[C@H](C(N)=O)C[C@H]2C1:

conformer: shape, relative energy (kcal/mol)
1: C1-C2-N3-C4 -176°; C6-C7-C8-N9 124°; C7-C8-N9-H25 -4°, 0.00
2: C1-C2-N3-C4 -175°; C6-C7-C8-N9 125°; C7-C8-N9-H25 -2°, 0.00
3: C1-C2-N3-C4 -176°; C6-C7-C8-N9 86°; C7-C8-N9-H25 -175°, 0.18
4: C1-C2-N3-C4 -67°; C6-C7-C8-N9 86°; C7-C8-N9-H25 -1°, 0.20

O=C(N[C@@H]1CC[C@@]23CCCC[C@@H]2CCC[C@@H]13)C1CC1:

1: O1-C2-N3-C4 -165°; C2-N3-C4-C5 -154°; O1-C2-C17-C18 -26°; C6 on C7 axial; C16 on C7 equatorial; C13 on C12 axial; C6 on C7 equatorial; C8 on C7 axial; C11 on C12 equatorial; C4 on C16 axial, 0.00
2: O1-C2-N3-C4 7°; C2-N3-C4-C5 -144°; O1-C2-C17-C18 152°; C6 on C7 axial; C16 on C7 equatorial; C13 on C12 axial; C6 on C7 equatorial; C8 on C7 axial; C11 on C12 equatorial; C4 on C16 axial, 0.02
3: O1-C2-N3-C4 2°; C2-N3-C4-C5 -140°; O1-C2-C17-C18 33°, 0.64
4: O1-C2-N3-C4 -5°; C2-N3-C4-C5 -82°; O1-C2-C17-C18 142°; C6 on C7 axial; C16 on C7 equatorial; C13 on C12 axial; C6 on C7 equatorial; C8 on C7 axial; C11 on C12 equatorial; C4 on C16 axial, 0.83
5: O1-C2-N3-C4 -2°; C2-N3-C4-C5 56°; O1-C2-C17-C18 143°; C6 on C7 axial; C16 on C7 equatorial; C13 on C12 axial; C6 on C7 equatorial; C8 on C7 axial; C11 on C12 equatorial; C4 on C16 axial, 1.19

O=C(N[C@@H]1CC[C@@]23CCCC[C@@H]2CCC[C@H]13)C1CC1:

1: O1-C2-N3-C4 7°; C2-N3-C4-C5 -152°; O1-C2-C17-C18 150°; C6 on C7 axial; C16 on C7 equatorial; C13 on C12 axial; C6 on C7 equatorial; C8 on C7 axial; C11 on C12 equatorial; C4 on C16 equatorial, 0.00
2: O1-C2-N3-C4 4°; C2-N3-C4-C5 -153°; O1-C2-C17-C18 147°; C6 on C7 axial; C16 on C7 equatorial; C13 on C12 axial; C6 on C7 equatorial; C8 on C7 axial; C11 on C12 equatorial; C4 on C16 equatorial, 0.00
3: O1-C2-N3-C4 2°; C2-N3-C4-C5 -95°; O1-C2-C17-C18 145°; C6 on C7 axial; C16 on C7 equatorial; C13 on C12 axial; C6 on C7 equatorial; C8 on C7 axial; C11 on C12 equatorial; C4 on C16 equatorial, 0.44
4: O1-C2-N3-C4 4°; C2-N3-C4-C5 -118°; O1-C2-C17-C18 152°; C6 on C7 axial; C16 on C7 equatorial; C13 on C12 axial; C6 on C7 equatorial; C8 on C7 axial; C11 on C12 equatorial; C4 on C16 equatorial, 0.47
5: O1-C2-N3-C4 4°; C2-N3-C4-C5 -152°; O1-C2-C17-C18 60°; C6 on C7 axial; C16 on C7 equatorial; C13 on C12 axial; C6 on C7 equatorial; C8 on C7 axial; C11 on C12 equatorial; C4 on C16 equatorial, 1.43

O=C(N[C@@H]1CC[C@@]23CCCC[C@H]2CCC[C@@H]13)C1CC1:

1: O1-C2-N3-C4 1°; C2-N3-C4-C5 -168°; O1-C2-C17-C18 -33°; C6 on C7 axial; C16 on C7 equatorial; C13 on C12 equatorial; C6 on C7 axial; C8 on C7 equatorial; C11 on C12 equatorial; C4 on C16 equatorial, 0.00
2: O1-C2-N3-C4 -3°; C2-N3-C4-C5 -90°; O1-C2-C17-C18 34°, 2.07
3: O1-C2-N3-C4 1°; C2-N3-C4-C5 -169°; O1-C2-C17-C18 150°; C6 on C7 axial; C16 on C7 equatorial; C13 on C12 equatorial; C6 on C7 axial; C8 on C7 equatorial; C11 on C12 equatorial; C4 on C16 equatorial, 3.03
4: O1-C2-N3-C4 5°; C2-N3-C4-C5 -170°; O1-C2-C17-C18 152°; C6 on C7 axial; C16 on C7 equatorial; C13 on C12 equatorial; C6 on C7 axial; C8 on C7 equatorial; C11 on C12 equatorial; C4 on C16 equatorial, 3.04
5: O1-C2-N3-C4 -3°; C2-N3-C4-C5 -170°; O1-C2-C17-C18 -33°, 3.42

CNCCc1sc(NCc2nnn[nH]2)nc1N:

1: C1-N2-C3-C4 175°; N2-C3-C4-C5 62°; C3-C4-C5-S6 97°; S6-C7-N8-C9 -175°; C7-N8-C9-C10 69°; hydrogen bond N14-H···N15 2.16 Å, 0.00
2: C1-N2-C3-C4 -82°; N2-C3-C4-C5 -73°; C3-C4-C5-S6 -110°; S6-C7-N8-C9 -178°; C7-N8-C9-C10 71°; hydrogen bond N14-H···N15 2.16 Å; hydrogen bond N17-H···N2 2.09 Å, 0.09
3: C1-N2-C3-C4 180°; N2-C3-C4-C5 61°; C3-C4-C5-S6 -96°; S6-C7-N8-C9 174°; C7-N8-C9-C10 -69°; hydrogen bond N14-H···N15 2.19 Å, 1.68
4: C1-N2-C3-C4 76°; N2-C3-C4-C5 176°; C3-C4-C5-S6 92°; S6-C7-N8-C9 -176°; C7-N8-C9-C10 70°; hydrogen bond N14-H···N15 2.18 Å, 2.72
5: C1-N2-C3-C4 -78°; N2-C3-C4-C5 180°; C3-C4-C5-S6 90°; S6-C7-N8-C9 -157°; C7-N8-C9-C10 -84°; hydrogen bond N14-H···N15 2.09 Å, 4.01

O=C(C[C@@H]1CC[C@H](O)C1)c1nnsn1:

1: O1-C2-C3-C4 2°; C2-C3-C4-C5 -172°; C6-C7-O8-H23 61°; O1-C2-C10-N11 177°, 0.00
2: O1-C2-C3-C4 4°; C2-C3-C4-C5 -174°; C6-C7-O8-H23 64°; O1-C2-C10-N11 179°, 0.16
3: O1-C2-C3-C4 -88°; C2-C3-C4-C5 54°; C6-C7-O8-H23 52°; O1-C2-C10-N11 10°, 0.31
4: O1-C2-C3-C4 -3°; C2-C3-C4-C5 -65°; C6-C7-O8-H23 62°; O1-C2-C10-N11 0°, 0.32
5: O1-C2-C3-C4 3°; C2-C3-C4-C5 -173°; C6-C7-O8-H23 -178°; O1-C2-C10-N11 -3°, 0.50